# Proton affinities (computed, isolated molecules, 298.15 K, machine-learned potential, ±2 kJ/mol)

## COc1ccc([SiH2]OC[Si](C)(C)C)cc1

{"ion_formed": "COc1ccc([SiH2][OH+]C[Si](C)(C)C)cc1", "atom": "O", "proton_affinity_kj_per_mol": 865}
{"ion_formed": "C[OH+]c1ccc([SiH2]OC[Si](C)(C)C)cc1", "atom": "O", "proton_affinity_kj_per_mol": 787}

## CP(C)CO[SiH2]Oc1ccccc1

{"ion_formed": "C[PH+](C)CO[SiH2]Oc1ccccc1", "atom": "P", "proton_affinity_kj_per_mol": 961}
{"ion_formed": "CP(C)C[OH+][SiH2]Oc1ccccc1", "atom": "O", "proton_affinity_kj_per_mol": 823}

## CP(C)[SiH2]OCc1ccco1

{"ion_formed": "C[PH+](C)[SiH2]OCc1ccco1", "atom": "P", "proton_affinity_kj_per_mol": 973}
{"ion_formed": "CP(C)[SiH2][OH+]Cc1ccco1", "atom": "O", "proton_affinity_kj_per_mol": 836}

## CS(=O)(=O)CO[SiH2]C#N

{"ion_formed": "CS(=O)(=O)CO[SiH2]C#[NH+]", "atom": "N", "proton_affinity_kj_per_mol": 816}
{"ion_formed": "CS(=O)(=[OH+])CO[SiH2]C#N", "atom": "O", "proton_affinity_kj_per_mol": 803}

## CS(=O)(=O)CO[SiH2]CC(=O)O

{"ion_formed": "CS(=O)(=O)CO[SiH2]CC(O)=[OH+]", "atom": "O", "proton_affinity_kj_per_mol": 887}
{"ion_formed": "CS(=O)(=[OH+])CO[SiH2]CC(=O)O", "atom": "O", "proton_affinity_kj_per_mol": 862}

## CS(=O)(=O)CO[SiH2]Cl

{"ion_formed": "CS(=O)(=[OH+])CO[SiH2]Cl", "atom": "O", "proton_affinity_kj_per_mol": 797}

## CS(=O)(=O)[SiH2]OCS

{"ion_formed": "CS(=O)(=[OH+])[SiH2]OCS", "atom": "O", "proton_affinity_kj_per_mol": 832}

## CS(=O)CO[SiH2]CCO

{"ion_formed": "CS(=[OH+])CO[SiH2]CCO", "atom": "O", "proton_affinity_kj_per_mol": 934}

## CS(=O)CO[SiH2]c1ccccc1

{"ion_formed": "CS(=[OH+])CO[SiH2]c1ccccc1", "atom": "O", "proton_affinity_kj_per_mol": 912}

## CS(=O)CO[SiH3]

{"ion_formed": "CS(=[OH+])CO[SiH3]", "atom": "O", "proton_affinity_kj_per_mol": 872}

## CSCO[SiH2]Cc1ccccc1

{"ion_formed": "C[SH+]CO[SiH2]Cc1ccccc1", "atom": "S", "proton_affinity_kj_per_mol": 855}
{"ion_formed": "CSC[OH+][SiH2]Cc1ccccc1", "atom": "O", "proton_affinity_kj_per_mol": 841}

## CSCO[SiH2]N

{"ion_formed": "CSCO[SiH2][NH3+]", "atom": "N", "proton_affinity_kj_per_mol": 898}
{"ion_formed": "C[SH+]CO[SiH2]N", "atom": "S", "proton_affinity_kj_per_mol": 842}
{"ion_formed": "CSC[OH+][SiH2]N", "atom": "O", "proton_affinity_kj_per_mol": 824}